Calculated bond dissociation enthalpies (isolated molecules, 298.15 K, machine-learned potential, ±1.8 kJ/mol):

**CCS(N)(=O)=O**

bond: radicals formed, bond dissociation enthalpy (kJ/mol)
- N-H: CCS([NH])(=O)=O + [H], 443
- C-H: [CH2]CS(N)(=O)=O + [H], 425
- C-H: C[CH]S(N)(=O)=O + [H], 421
- C-C: [CH3] + [CH2]S(N)(=O)=O, 391
- N-S: CC[S](=O)=O + [NH2], 327
- C-S: [CH2]C + N[S](=O)=O, 316

**CN(C)CS(N)(=O)=O**

- N-H: CN(C)CS([NH])(=O)=O + [H], 445
- C-H: [CH2]N(C)CS(N)(=O)=O + [H], 384
- C-H: CN(C)[CH]S(N)(=O)=O + [H], 377
- C-N: C[N]C + [CH2]S(N)(=O)=O, 339
- C-N: [CH3] + C[N]CS(N)(=O)=O, 330
- N-S: CN(C)C[S](=O)=O + [NH2], 287
- C-S: [CH2]N(C)C + N[S](=O)=O, 275

**COCS(N)(=O)=O**

- N-H: COCS([NH])(=O)=O + [H], 448
- C-H: [CH2]OCS(N)(=O)=O + [H], 410
- C-H: CO[CH]S(N)(=O)=O + [H], 403
- C-O: C[O] + [CH2]S(N)(=O)=O, 358
- C-O: [CH3] + NS(=O)(=O)C[O], 358
- N-S: COC[S](=O)=O + [NH2], 319
- C-S: [CH2]OC + N[S](=O)=O, 289

**NCCS(N)(=O)=O**

- N-H: [NH]S(=O)(=O)CCN + [H], 444
- C-H: NC[CH]S(N)(=O)=O + [H], 422
- N-H: [NH]CCS(N)(=O)=O + [H], 421
- C-H: N[CH]CS(N)(=O)=O + [H], 376
- C-C: [CH2]N + [CH2]S(N)(=O)=O, 360
- C-N: [NH2] + [CH2]CS(N)(=O)=O, 359
- N-S: NCC[S](=O)=O + [NH2], 326
- C-S: [CH2]CN + N[S](=O)=O, 319